# Bond lengths and angles (computed, gas phase, atoms numbered as in the SMILES, hydrogens last)

## C=C(C)CC=C=Cc1ccc(OC)cc1

bond: length (Å)
C1=C2: 1.334
C2-C3: 1.499
C2-C4: 1.507
C4-C5: 1.511
C5=C6: 1.308
C6=C7: 1.314
C7-C8: 1.470
C8:C9: 1.393
C9:C10: 1.391
C10:C11: 1.394
C11-O12: 1.360
O12-C13: 1.414
C11:C14: 1.395
C14:C15: 1.384
C15:C8: 1.399
C1-H16: 1.081
C1-H17: 1.082
C3-H18: 1.092
C3-H19: 1.088
C3-H20: 1.091
C4-H21: 1.092
C4-H22: 1.091
C5-H23: 1.086
C7-H24: 1.085
C9-H25: 1.082
C10-H26: 1.079
C13-H27: 1.085
C13-H28: 1.091
C13-H29: 1.091
C14-H30: 1.081
C15-H31: 1.082

angle: value (degrees)
C1-C2-C3: 122.3
C1-C2-C4: 121.4
C3-C2-C4: 116.3
C2-C4-C5: 112.0
C4-C5-C6: 124.2
C5-C6-C7: 179.2
C6-C7-C8: 125.2
C7-C8-C9: 122.3
C7-C8-C15: 119.8
C9-C8-C15: 118.0
C8-C9-C10: 121.5
C9-C10-C11: 119.6
C10-C11-O12: 124.4
C10-C11-C14: 119.6

## C=C(C)CC=C=Cc1ccncc1

bond: length (Å)
C1=C2: 1.334
C2-C3: 1.499
C2-C4: 1.507
C4-C5: 1.510
C5=C6: 1.306
C6=C7: 1.314
C7-C8: 1.469
C8:C9: 1.393
C9:C10: 1.390
C10:N11: 1.334
N11:C12: 1.339
C12:C13: 1.385
C13:C8: 1.396
C1-H14: 1.081
C1-H15: 1.081
C3-H16: 1.092
C3-H17: 1.091
C3-H18: 1.087
C4-H19: 1.092
C4-H20: 1.091
C5-H21: 1.086
C7-H22: 1.084
C9-H23: 1.082
C10-H24: 1.083
C12-H25: 1.082
C13-H26: 1.081

angle: value (degrees)
C1-C2-C3: 122.5
C1-C2-C4: 121.3
C3-C2-C4: 116.3
C2-C4-C5: 112.1
C4-C5-C6: 123.9
C5-C6-C7: 178.6
C6-C7-C8: 124.4
C7-C8-C9: 120.1
C7-C8-C13: 122.7
C9-C8-C13: 117.1
C8-C9-C10: 119.3
C9-C10-N11: 123.9
C10-N11-C12: 116.4
N11-C12-C13: 124.1

## C=C=CCC(C)(C)C

bond: length (Å)
C1=C2: 1.308
C2=C3: 1.308
C3-C4: 1.505
C4-C5: 1.540
C5-C6: 1.526
C5-C7: 1.526
C5-C8: 1.526
C1-H9: 1.082
C1-H10: 1.081
C3-H11: 1.084
C4-H12: 1.092
C4-H13: 1.094
C6-H14: 1.091
C6-H15: 1.091
C6-H16: 1.091
C7-H17: 1.090
C7-H18: 1.091
C7-H19: 1.091
C8-H20: 1.091
C8-H21: 1.090
C8-H22: 1.092

angle: value (degrees)
C1-C2-C3: 179.1
C2-C3-C4: 123.8
C3-C4-C5: 114.7
C4-C5-C6: 107.8
C4-C5-C7: 110.0
C4-C5-C8: 110.6
C6-C5-C7: 109.4
C6-C5-C8: 109.2
C7-C5-C8: 109.7